Calculated enthalpies of isomers (isolated molecules, 298.15 K):

**C7H8N2O2 (±0.2 kcal/mol)**

isomer                 ΔH relative to the lowest isomer listed (kcal/mol)
CC(=O)N/C=C\C(=O)CC#N  0.0
CC(=O)N/C=C/C(=O)CC#N  5.4

**C11H12S (±0.2 kcal/mol)**

isomer                          ΔH relative to the lowest isomer listed (kcal/mol)
C=C/C=C/[C@@H]1C[C@@H]1c1cccs1  0.0
C=C/C=C/[C@@H]1C[C@H]1c1cccs1   1.0
C=C/C=C\[C@@H]1C[C@H]1c1cccs1   1.1
C=C/C=C\[C@@H]1C[C@@H]1c1cccs1  1.4

**C6H11NO5 (±0.5 kcal/mol)**

isomer                                  ΔH relative to the lowest isomer listed (kcal/mol)
CC(=O)O[C@@](N)(O)CCC(=O)O              0.0
CC(=O)O[C@@H](O)[C@H](O)CC(N)=O         6.8
CC(=O)OC[C@@H](O)[C@@H](O)C(N)=O        11.6
COC(=O)C[C@@H](O)[C@@H](O)C(N)=O        12.7
COC(=O)[C@@](N)(O)CCC(=O)O              14.2
CO[C@@](O)(CNC(C)=O)C(=O)O              14.9
COC(=O)[C@@](O)(CC(N)=O)OC              23.8
CC(=O)C[C@@H](O)[C@@H](O)C[N+](=O)[O-]  92.7

**C4H7F3O3S (±0.5 kcal/mol)**

isomer                        ΔH relative to the lowest isomer listed (kcal/mol)
O[C@H](CS)[C@@H](O)OC(F)(F)F  0.0
CO[C@@](O)(CS)OC(F)(F)F       3.1
CS(=O)(=O)OCCC(F)(F)F         3.5
O[C@H](COC(F)(F)F)[C@@H](O)S  5.8
CS(=O)(=O)[C@@H](O)CC(F)(F)F  6.8
CS(=O)(=O)C[C@@H](O)C(F)(F)F  7.4
C[S@@](=O)C(O)(O)CC(F)(F)F    11.2
CO[C@@](O)(S)COC(F)(F)F       11.9

**C5H10O2 (±0.3 kcal/mol)**

isomer         ΔH relative to the lowest isomer listed (kcal/mol)
CC(=O)OC(C)C   0.0
COC(=O)C(C)C   5.8
CC(C)COC=O     9.3
C=CCC(C)(O)O   18.8
CC(O)(O)C1CC1  25.6

**C7H14N2O2 (±0.2 kcal/mol)**

isomer               ΔH relative to the lowest isomer listed (kcal/mol)
COC(=O)C/N=C/CN(C)C  0.0
COC(=O)C/N=C\CN(C)C  2.6